# Calculated bonds broken and formed (gas phase, 298.15 K, bond dissociation enthalpies in kJ/mol, from a machine-learned potential, ±2 kJ/mol)

CC(=O)NCCCl + CCl -> CCCNC(C)=O + ClCl; broken C-Cl in CC(=O)NCCCl 361.5, C-Cl in CCl 349.7; formed C-C in CCCNC(C)=O 377.7, Cl-Cl in ClCl 242.0; ΔH 711.2 - 619.7 = 91.5 kJ/mol

CC(=O)NCCON=O + [H][H] -> CON=O + CNC(C)=O; broken C-C in CC(=O)NCCON=O 346.5, H-H in [H][H] 435.4; formed C-H in CON=O 407.0, C-H in CNC(C)=O 391.9; ΔH 781.9 - 798.9 = -17.0 kJ/mol

CC(=O)OCCC(N)=O + Br -> CC(=O)OC(Br)CC(N)=O + [H][H]; broken C-H in CC(=O)OCCC(N)=O 409.9, Br-H in Br 364.7; formed C-Br in CC(=O)OC(Br)CC(N)=O 285.2, H-H in [H][H] 435.4; ΔH 774.6 - 720.6 = 54.0 kJ/mol

CC(=O)OCCCC(=O)O + N -> CC(=O)OCC(N)CC(=O)O + [H][H]; broken C-H in CC(=O)OCCCC(=O)O 421.4, N-H in N 448.6; formed C-N in CC(=O)OCC(N)CC(=O)O 369.9, H-H in [H][H] 435.4; ΔH 870.0 - 805.3 = 64.7 kJ/mol

CC(=O)OCCCCO + [H][H] -> CCCOC(C)=O + CO; broken C-C in CC(=O)OCCCCO 363.5, H-H in [H][H] 435.4; formed C-H in CCCOC(C)=O 425.9, C-H in CO 401.6; ΔH 798.9 - 827.5 = -28.6 kJ/mol